**Proton affinities of C=CC(C)=S, calculated (gas phase, 298.15 K, from a machine-learned potential, ±1.7 kJ/mol)**

ion formed,atom,proton affinity (kJ/mol)
C=CC(C)=[SH+],S,850.6